Calculated electron affinities of radicals (gas phase, 298.15 K, ±2 kJ/mol)

radical,anion,electron affinity (kJ/mol)
CS[CH]S(=O)(=O)NCOC(C)=O,CS[CH-]S(=O)(=O)NCOC(C)=O,225
CS[CH]S(=O)(=O)NCO,CS[CH-]S(=O)(=O)NCO,235
CS[CH]S(=O)(=O)NCS,CS[CH-]S(=O)(=O)NCS,237
CSCS(=O)(=O)N[CH]S(C)(=O)=O,CSCS(=O)(=O)N[CH-]S(C)(=O)=O,238
[CH2]C(=O)OCNS(=O)(=O)CSC,[CH2-]C(=O)OCNS(=O)(=O)CSC,240
CS[CH]S(=O)(=O)NCS(C)(=O)=O,CS[CH-]S(=O)(=O)NCS(C)(=O)=O,264
CSCS(=O)(=O)NC[S],CSCS(=O)(=O)NC[S-],285
[CH2]S(=O)(=O)CNS(=O)(=O)CSC,[CH2-]S(=O)(=O)CNS(=O)(=O)CSC,286
CSCS(=O)(=O)NC[O],CSCS(=O)(=O)NC[O-],301
CSCS(=O)(=O)[N]CS,CSCS(=O)(=O)[N-]CS,326
CSCS(=O)(=O)[N]CO,CSCS(=O)(=O)[N-]CO,338
CSCS(=O)(=O)[N]COC(C)=O,CSCS(=O)(=O)[N-]COC(C)=O,350
CSCS(=O)(=O)[N]CS(C)(=O)=O,CSCS(=O)(=O)[N-]CS(C)(=O)=O,376